Reaction thermochemistry, computed (isolated molecules, 298.15 K, machine-learned potential, ±4 kJ/mol)

reaction                                                                                            type                                             reaction enthalpy (kJ/mol)  ΔG (kJ/mol)  log10 K
C1=CC(Cc2ccccc2)C=CC1 + chlorine, ClCl -> ClC(c1ccccc1)C1C=CCC=C1 + hydrogen chloride, Cl           chlorination of a saturated carbon               -125                        -122         21.3
C1=CC(Cc2ccccc2)C=CC1 + nitric acid, O[N+](=O)[O-] -> O=[N+]([O-])c1cccc(CC2C=CCC=C2)c1 + water, O  nitration of the aromatic ring with nitric acid  -132                        -123         21.6